Calculated isomers (gas phase, 298.15 K)

**C10H18N5OP (±0.7 kcal/mol)**

isomer: relative enthalpy (kcal/mol)
CP(C)NC(=O)[C@H]1Cc2[nH]cnc2C[C@H]1NN: 0.0
CNc1cnc(N(C)[C@H](C(N)=O)P(C)C)nc1: 0.5
CCCNNC(=O)c1nncc(P(C)C)c1N: 27.0

**C10H13FN2O2S (±0.3 kcal/mol)**

O=S(=O)(N[C@H]1CCC[C@H]1F)c1ccccn1: 0.0
O=S(=O)(N[C@H]1CCC[C@@H]1F)c1ccccn1: 0.3

**C7H13NO3S (±0.5 kcal/mol)**

COC(=O)CN(C)C(=O)CSC: 0.0
CC(=O)CC(=O)N(C)C[S@](C)=O: 18.1
C=CCN(C)C(=O)CS(C)(=O)=O: 21.4
CS(=O)(=O)C/C=C\C(=O)CCN: 25.6
CS(=O)(=O)CC(=O)/C=C/CCN: 26.0
CN(C)CC(=O)/C=C(\O)[S@](C)=O: 41.7

**C8H10S (±0.19 kcal/mol)**

C#CC/C=C/SCC=C: 0.0
C#CC/C=C\SCC=C: 0.1

**C12H13F3N4O (±0.9 kcal/mol)**

CCOc1cccc(CNc2n[nH]cc2C(F)(F)F)n1: 0.0
CCOC(F)(F)c1cc(NCc2nc[nH]n2)ccc1F: 4.2

**C7H9NO2 (±0.2 kcal/mol)**

CC(=O)OC/C=C/CC#N: 0.0
CC(=O)OC/C=C\CC#N: 1.1

**C6H7N (±0.17 kcal/mol)**

C#C/C=C/C=N/C: 0.0
C#C/C=C\C=N\C: 0.1
C#C/C=C/C=N\C: 3.8
C#C/C=C\C=N/C: 4.4

**C17H28N2O2 (±0.3 kcal/mol)**

CCOc1cnoc1C[C@H]1CNC[C@@H]2C[C@H](C)CCC[C@H]12: 0.0
CCOc1cnoc1C[C@H]1CNC[C@H]2C[C@H](C)CCC[C@@H]21: 0.4
CCOc1cnoc1C[C@H]1CNC[C@H]2C[C@@H](C)CCC[C@@H]21: 0.9
CCOc1cnoc1C[C@H]1CNC[C@H]2C[C@@H](C)CCC[C@H]21: 3.2